Proton affinities of N#Cc1ccccn1 (calculated, isolated molecules, 298.15 K, ±0.02 eV)

{"ion_formed": "N#Cc1cccc[nH+]1", "atom": "N", "proton_affinity_ev": 9.031}
{"ion_formed": "[NH+]#Cc1ccccn1", "atom": "N", "proton_affinity_ev": 8.284}